Calculated positions (Å), a relaxed molecule. Atoms in the order of the SMILES, hydrogens last

CS[C@H]1COC(=O)[C@@H]1[S@](C)=O

Bonds of each atom but hydrogen, with their lengths:
C1: S2 1.804, H12 1.088, H13 1.085, H14 1.089
S2: C1 1.804, C3 1.807
C3: S2 1.807, C4 1.533, C8 1.527, H15 1.091
C4: C3 1.533, O5 1.438, H16 1.088, H17 1.086
O5: C4 1.438, C6 1.344
C6: O5 1.344, O7 1.198, C8 1.516
O7: C6 1.198
C8: C3 1.527, C6 1.516, S9 1.832, H18 1.088
S9: C8 1.832, C10 1.791, O11 1.481
C10: S9 1.791, H19 1.089, H20 1.088, H21 1.086
O11: S9 1.481

Angles: C1–S2–C3 101°, S2–C3–C4 115°, S2–C3–C8 114°, C4–C3–C8 102°, C3–C4–O5 106°, C4–O5–C6 111°, O5–C6–O7 123°, O5–C6–C8 110°, O7–C6–C8 127°, C3–C8–C6 104°, C3–C8–S9 108°, C6–C8–S9 112°, C8–S9–C10 99°, C8–S9–O11 106°, C10–S9–O11 107°

atom	x (Å)	y (Å)	z (Å)
C1	1.299	-1.343	-2.239
S2	2.398	-0.498	-1.085
C3	1.232	0.549	-0.185
C4	0.410	1.497	-1.066
O5	-0.851	0.842	-1.287
C6	-1.057	-0.134	-0.387
O7	-2.049	-0.806	-0.362
C8	0.139	-0.233	0.540
S9	-0.177	0.591	2.145
C10	-1.636	-0.325	2.636
O11	-0.607	1.973	1.830
H12	0.792	-0.639	-2.896
H13	1.938	-1.987	-2.835
H14	0.567	-1.960	-1.721
H15	1.859	1.114	0.506
H16	0.216	2.436	-0.552
H17	0.865	1.673	-2.036
H18	0.392	-1.269	0.758
H19	-1.385	-1.381	2.720
H20	-1.913	0.074	3.609
H21	-2.429	-0.171	1.910